## Reaction enthalpies from bond strengths, computed (isolated molecules, 298.15 K, bond dissociation enthalpies in kJ/mol, ±3 kJ/mol)

CN(CC(F)F)C(=O)Cc1ccc(N)cc1 + F -> CN(CF)C(=O)Cc1ccc(N)cc1 + FCF
Broken: C-C in CN(CC(F)F)C(=O)Cc1ccc(N)cc1 367.9, F-H in F 570.3
Formed: C-F in CN(CF)C(=O)Cc1ccc(N)cc1 456.7, C-H in FCF 425.1
ΔH = 938.2 - 881.8 = 56.4 kJ/mol